A distorted molecule, computed positions (Å) and forces (eV/Å, ±0.009). Atoms in the order of the SMILES, hydrogens last

## C/N=C(/CCC(C)=O)C(N)=O

Energy above the relaxed shape: 1.024 eV

atom x y z Fx Fy Fz
C1 -0.614 1.799 2.082 -0.021 -0.087 0.082
N2 -0.794 1.234 0.755 -0.051 0.381 0.993
C3 0.190 1.171 -0.042 -1.186 0.583 1.225
C4 -0.198 0.642 -1.338 7.208 -1.880 -3.134
C5 -0.918 -0.623 -1.395 -1.926 -0.569 0.600
C6 -0.331 -1.769 -0.605 0.201 0.160 0.040
C7 -1.233 -2.943 -0.352 -0.031 0.029 -0.054
O8 0.809 -1.743 -0.183 -0.013 0.015 0.025
C9 1.588 1.660 0.292 0.165 -0.145 -0.359
N10 2.490 0.662 0.408 -0.062 0.000 0.053
O11 1.845 2.842 0.431 -0.109 -0.056 0.027
H12 -1.101 1.143 2.801 -0.002 0.005 0.029
H13 -1.125 2.760 2.116 0.002 -0.008 -0.012
H14 0.426 1.951 2.371 0.007 0.009 0.015
H15 0.962 0.319 -1.845 -2.768 0.839 1.109
H16 -0.433 1.360 -2.064 -1.035 1.141 -0.669
H17 -1.121 -0.990 -2.405 0.106 0.209 0.007
H18 -1.881 -0.366 -0.954 -0.494 -0.661 0.056
H19 -1.756 -3.233 -1.263 -0.005 -0.001 0.004
H20 -0.663 -3.777 0.042 0.019 -0.004 -0.005
H21 -1.990 -2.645 0.374 0.006 0.007 -0.010
H22 3.447 0.897 0.600 -0.007 0.008 0.006
H23 2.208 -0.295 0.257 -0.002 0.023 -0.028

Bond to hydrogen, length, relaxed length, force on H away from its neighbour:
C1–H12 1.088 1.088 0.017
C1–H13 1.089 1.089 -0.008
C1–H14 1.090 1.090 0.012
C4–H15 1.307 1.089 -3.095
C4–H16 1.048 1.092 1.478
C5–H17 1.094 1.094 -0.096
C5–H18 1.090 1.090 0.303
C7–H19 1.090 1.090 -0.001
C7–H20 1.084 1.084 0.011
C7–H21 1.090 1.090 -0.009
N10–H22 1.004 1.004 -0.004
N10–H23 1.009 1.009 -0.017